Distorted molecules: calculated forces (eV/Å, ±0.009) and positions (Å); atoms in the order of the SMILES, hydrogens last

**C=C[C@H](N/C=C\CC)N(C)C**

Energy above the relaxed shape: 6.767 eV

C1: force (2.494, -5.046, -3.710); at (-0.493, -3.305, 1.213)
C2: force (-2.266, 8.776, 4.255); at (-0.880, -2.267, 1.770)
C3: force (-3.880, -2.814, -1.319); at (-1.047, -0.799, 0.998)
N4: force (-0.994, -1.314, 5.555); at (-0.463, -0.790, -0.455)
C5: force (-9.598, -6.386, 14.596); at (-0.974, 0.094, -1.410)
C6: force (12.427, 4.227, -10.744); at (-0.352, 0.327, -2.352)
C7: force (-2.786, -6.093, -0.834); at (1.246, 0.395, -2.497)
C8: force (5.686, 1.198, -1.290); at (1.816, 1.683, -2.600)
N9: force (-4.953, 1.801, -0.560); at (-0.697, 0.209, 1.942)
C10: force (-0.281, -0.415, -0.772); at (-1.169, 1.558, 1.537)
C11: force (1.207, 7.715, -5.885); at (0.592, 0.229, 2.317)
H12: force (-0.395, -0.490, 0.089); at (-0.180, -4.172, 1.763)
H13: force (-0.074, 0.047, 1.058); at (-0.325, -3.323, 0.107)
H14: force (0.848, -0.924, -3.234); at (-1.131, -2.060, 2.963)
H15: force (2.976, 0.571, 0.387); at (-2.273, -0.810, 0.830)
H16: force (0.569, 0.570, -1.286); at (0.496, -1.003, -0.240)
H17: force (1.541, 0.808, -0.873); at (-2.100, 0.087, -1.198)
H18: force (-2.247, 2.923, -4.156); at (-0.739, 0.938, -3.001)
H19: force (0.463, 0.280, 0.782); at (1.332, -0.141, -3.483)
H20: force (-0.602, 1.421, -0.972); at (1.736, -0.327, -1.747)
H21: force (-0.826, 2.032, 2.601); at (1.804, 2.169, -1.711)
H22: force (-3.264, -0.072, -0.548); at (3.093, 1.599, -2.619)
H23: force (-0.344, 0.002, -0.072); at (1.560, 2.313, -3.439)
H24: force (-0.464, 0.409, 0.950); at (-0.659, 1.788, 0.557)
H25: force (0.095, -0.742, -0.514); at (-2.256, 1.618, 1.419)
H26: force (1.087, -0.483, 0.005); at (-1.078, 2.354, 2.288)
H27: force (0.644, 1.140, 2.554); at (0.810, 1.040, 2.900)
H28: force (-0.617, -0.943, 1.705); at (1.229, 0.634, 1.309)
H29: force (3.550, -8.200, 2.235); at (0.861, -0.648, 2.411)

**C=C(C)C[C@](N)(O)C#N**

Energy above the relaxed shape: 0.373 eV

C1: force (2.594, 0.707, -0.734); at (0.550, 1.048, -1.846)
C2: force (-0.671, -0.729, 0.729); at (-0.318, 0.777, -0.910)
C3: force (-0.777, -1.515, -0.246); at (-1.734, 0.474, -1.234)
C4: force (-2.807, 0.673, 2.011); at (0.136, 0.711, 0.508)
C5: force (-0.438, -0.717, -0.351); at (0.556, -0.655, 1.022)
N6: force (-0.095, 2.263, -0.293); at (1.044, -0.605, 2.354)
O7: force (1.845, -0.738, 0.542); at (1.518, -1.185, 0.179)
C8: force (-2.722, -1.199, 0.258); at (-0.548, -1.645, 0.992)
N9: force (1.961, 1.342, 0.012); at (-1.473, -2.375, 0.961)
H10: force (-0.167, 0.034, -0.252); at (0.313, 1.067, -2.892)
H11: force (-0.954, -0.209, -0.368); at (1.605, 1.288, -1.568)
H12: force (0.135, 0.185, 0.351); at (-1.916, 0.482, -2.318)
H13: force (0.459, 1.037, -0.180); at (-2.063, -0.548, -0.882)
H14: force (-0.349, 0.333, 0.182); at (-2.387, 1.184, -0.758)
H15: force (1.240, -0.536, -1.026); at (-0.721, 1.067, 1.201)
H16: force (0.896, 0.473, -0.014); at (0.936, 1.384, 0.702)
H17: force (-0.263, -0.444, 0.272); at (1.845, 0.032, 2.346)
H18: force (0.513, -1.288, 0.415); at (1.317, -1.494, 2.663)
H19: force (-0.401, 0.326, -1.308); at (1.313, -1.000, -0.717)